**Geometry, calculated (isolated molecules, Å, at the energy minimum)**

C#C[C@H]1C[C@@H](OC)[C@@](Br)(SC)S1, C8H11BrOS2

Rotational constants (GHz): 0.760, 0.410, 0.375

23
C8H11BrOS2
H -0.24 0.96 2.41
H 0.60 -1.38 -3.30
H 1.60 -2.04 -1.97
H -1.06 2.39 -1.94
C -0.41 -0.25 -0.78
H -1.23 -1.23 2.18
C -0.74 0.80 0.32
H -2.26 2.65 -0.65
C 1.53 -2.35 3.31
H -0.94 3.82 -0.89
C 0.73 -1.79 2.60
O -0.36 2.11 -0.00
H -1.81 0.74 0.51
C -0.24 -1.11 1.76
H 2.23 -2.85 3.92
C 0.05 0.37 1.54
H 1.11 0.52 1.35
H 2.32 -0.97 -3.18
C 1.42 -1.18 -2.61
Br -1.91 -0.41 -2.07
C -1.21 2.77 -0.93
S 1.08 0.28 -1.64
S -0.27 -1.85 0.07

C#C[C@H]1C[C@H](OC)CS1, C7H10OS

Rotational constants (GHz): 2.829, 0.898, 0.775

19
C7H10OS
H -1.37 2.37 2.31
C 0.55 0.27 0.72
C 1.14 1.00 -0.49
C -0.81 -2.06 -1.87
H 1.07 2.08 -0.38
O -0.64 0.87 1.20
H 0.29 1.92 2.72
C 0.17 -1.11 0.22
H -0.04 2.87 1.26
H 1.29 0.22 1.53
H 2.18 0.73 -0.62
H -0.39 -1.66 0.97
H 1.07 -1.67 -0.05
C -0.42 2.07 1.90
C -0.92 -3.05 -2.55
S 0.18 0.48 -1.94
H -1.02 -3.92 -3.15
C -0.67 -0.88 -1.04
H -1.66 -0.52 -0.75

C#C[C@H]1C[C@@H](OC)CS1, C7H10OS

Rotational constants (GHz): 3.007, 0.814, 0.676

19
C7H10OS
C -0.11 -0.74 0.02
C 1.81 3.73 0.23
H -1.43 -0.78 -1.73
C 1.20 1.24 -0.49
O -0.76 -1.47 1.04
H -1.92 0.33 -0.43
C -1.37 -2.65 0.57
H -0.64 -3.29 0.05
H -1.75 -3.18 1.43
H -2.20 -2.44 -0.11
H 2.09 0.77 -0.91
C 0.66 0.40 0.66
C -1.07 -0.09 -0.97
H -0.03 0.99 1.26
H 2.06 4.72 0.52
H 1.46 0.04 1.30
S -0.11 1.21 -1.79
C 1.53 2.61 -0.10
H 0.58 -1.40 -0.52

C#C[C@H]1C[C@H](O[C@H]2CC[C@@H](Br)[C@@H](CN)N2)CC[C@H]2[C@H]1C[C@H]2SC, C18H29BrN2OS

Rotational constants (GHz): 0.327, 0.091, 0.084

52
C18H29BrN2OS
C 3.96 2.23 -2.15
H -2.68 -4.38 1.28
H -0.26 -3.79 -0.46
H -1.79 -2.16 1.41
H 1.76 4.15 1.23
H -1.23 2.40 1.81
H 1.37 0.66 -1.16
H 1.91 -3.14 0.68
H -2.45 2.26 -0.95
O -0.68 -0.03 0.62
H 0.32 -1.48 -0.46
C -1.47 0.43 -0.48
C -1.83 4.05 0.70
C 1.33 -2.98 1.60
H 4.06 3.13 -2.75
N -1.29 -2.30 0.54
N -1.76 -6.03 0.44
H -2.28 -0.28 -0.64
H -2.99 1.54 0.55
H 0.55 4.90 0.16
H -2.59 -4.35 -0.47
C 0.24 2.74 0.30
H 1.99 -3.17 2.44
H -1.35 -6.32 1.32
C 1.82 3.50 -0.94
C -2.34 5.14 0.62
C -0.82 -3.67 0.48
C -2.10 1.75 -0.05
C 0.66 1.22 -1.77
H 1.64 -0.84 1.52
C -2.03 -4.60 0.43
H -1.35 0.99 -2.51
H -0.15 3.22 -1.78
C 0.20 -4.00 1.58
H 0.31 -1.34 2.58
H 2.05 4.25 -1.70
H 3.32 1.52 -2.66
C -1.22 2.73 0.76
H -0.54 -0.51 -2.17
C 0.56 2.62 -1.20
C -0.19 -1.34 0.51
H -1.12 -6.29 -0.30
H 4.95 1.79 -2.02
S 3.34 2.64 -0.51
C 0.81 -1.55 1.63
H 1.05 1.24 -2.79
Br -0.68 -4.05 3.34
H 0.59 -5.01 1.46
C -0.69 0.50 -1.79
C 1.13 4.00 0.35
H 0.76 1.92 0.81
H -2.80 6.10 0.57

C#C[C@H]1C[C@H](OCc2nnc[nH]2)[C@H]1Cl, C9H10ClN3O

Rotational constants (GHz): 0.948, 0.386, 0.365

24
C9H10ClN3O
H -1.20 2.18 -3.56
C -0.75 1.24 -3.30
C 0.48 -0.22 -2.31
H -3.91 -0.27 2.44
H 0.61 1.81 -1.75
H -0.41 -0.20 0.05
C 0.52 -0.18 0.62
C -2.85 -0.24 2.50
N -1.06 0.08 -3.81
H 1.25 -1.87 -1.22
N 0.23 1.11 -2.36
C 0.48 -1.24 1.75
C -0.20 -0.16 2.64
O 1.64 -0.08 -0.22
H -0.08 -2.15 1.57
H 1.48 -1.46 2.10
C 1.51 -0.83 -1.41
C 0.45 0.89 1.69
H 0.14 -0.10 3.68
H 2.49 -0.80 -1.88
N -0.27 -0.86 -3.17
H 1.46 1.13 2.04
C -1.65 -0.19 2.58
Cl -0.36 2.41 1.32

C#C[C@H]1C[C@H](OCc2nnc[nH]2)[C@@H]1Cl, C9H10ClN3O

Rotational constants (GHz): 0.911, 0.435, 0.408

24
C9H10ClN3O
C -2.23 3.22 -0.57
C 1.17 -1.55 -1.13
H -1.75 -0.16 2.41
N 2.57 -0.57 -2.46
H 4.10 -0.28 -1.01
H -1.03 2.19 2.24
H 2.39 -1.36 0.59
C 3.12 -0.65 -1.28
N 1.32 -1.14 -2.36
H -2.64 3.84 -1.33
H 0.65 1.35 -0.00
Cl 1.14 0.47 2.13
C -0.91 -0.28 0.42
C -0.04 -2.22 -0.57
H -0.80 -2.22 -1.36
C -1.76 2.53 0.30
N 2.29 -1.28 -0.40
H -2.97 0.24 1.16
H -1.25 -0.11 -0.61
O -0.52 -1.60 0.61
H 0.18 -3.25 -0.29
C 0.05 0.89 0.78
C -1.19 1.65 1.31
C -1.92 0.28 1.43